# Heats of reaction, computed (isolated molecules, 298.15 K, machine-learned potential, ±0.6 kcal/mol)

{"reaction": "CNc1cc(Cl)sc1[N+](=O)[O-] + water, O -> CNc1csc(Cl)c1 + nitric acid, O[N+](=O)[O-]", "type": "reverse of the nitration of the aromatic ring with nitric acid", "heat_of_reaction_kcal_per_mol": 32.8, "gibbs_energy_of_reaction_kcal_per_mol": 31.5}
{"reaction": "CNc1csc(Cl)c1Cl + hydrogen chloride, Cl -> CNc1csc(Cl)c1 + chlorine, ClCl", "type": "reverse of the chlorination of the aromatic ring", "heat_of_reaction_kcal_per_mol": 28.5, "gibbs_energy_of_reaction_kcal_per_mol": 28.0}
{"reaction": "ClCNc1csc(Cl)c1 + hydrogen chloride, Cl -> CNc1csc(Cl)c1 + chlorine, ClCl", "type": "reverse of the chlorination of a saturated carbon", "heat_of_reaction_kcal_per_mol": 32.0, "gibbs_energy_of_reaction_kcal_per_mol": 31.4}
{"reaction": "CNc1csc(Cl)c1[N+](=O)[O-] + water, O -> CNc1csc(Cl)c1 + nitric acid, O[N+](=O)[O-]", "type": "reverse of the nitration of the aromatic ring with nitric acid", "heat_of_reaction_kcal_per_mol": 26.7, "gibbs_energy_of_reaction_kcal_per_mol": 25.1}
{"reaction": "CNc1cc(Cl)sc1Cl + hydrogen chloride, Cl -> CNc1csc(Cl)c1 + chlorine, ClCl", "type": "reverse of the chlorination of the aromatic ring", "heat_of_reaction_kcal_per_mol": 25.0, "gibbs_energy_of_reaction_kcal_per_mol": 25.0}
{"reaction": "CNc1csc(NN)c1[N+](=O)[O-] + water, O -> CNc1csc(NN)c1 + nitric acid, O[N+](=O)[O-]", "type": "reverse of the nitration of the aromatic ring with nitric acid", "heat_of_reaction_kcal_per_mol": 37.2, "gibbs_energy_of_reaction_kcal_per_mol": 35.6}
{"reaction": "CNc1cc(NN)sc1[N+](=O)[O-] + water, O -> CNc1csc(NN)c1 + nitric acid, O[N+](=O)[O-]", "type": "reverse of the nitration of the aromatic ring with nitric acid", "heat_of_reaction_kcal_per_mol": 36.4, "gibbs_energy_of_reaction_kcal_per_mol": 35.2}
{"reaction": "CNc1csc(NN)c1Cl + hydrogen chloride, Cl -> CNc1csc(NN)c1 + chlorine, ClCl", "type": "reverse of the chlorination of the aromatic ring", "heat_of_reaction_kcal_per_mol": 29.9, "gibbs_energy_of_reaction_kcal_per_mol": 29.6}
{"reaction": "CNc1cc(NN)sc1Cl + hydrogen chloride, Cl -> CNc1csc(NN)c1 + chlorine, ClCl", "type": "reverse of the chlorination of the aromatic ring", "heat_of_reaction_kcal_per_mol": 25.1, "gibbs_energy_of_reaction_kcal_per_mol": 25.2}
{"reaction": "NNc1cc(NCCl)cs1 + hydrogen chloride, Cl -> CNc1csc(NN)c1 + chlorine, ClCl", "type": "reverse of the chlorination of a saturated carbon", "heat_of_reaction_kcal_per_mol": 32.2, "gibbs_energy_of_reaction_kcal_per_mol": 31.8}